Bonds broken and formed (computed, isolated molecules, 298.15 K, bond dissociation enthalpies in kJ/mol, ±2 kJ/mol):

C=CC(=O)CN(C)C + Cl → C=CC(=O)CN(C)CCl + [H][H]: ΔH 43.7 kJ/mol
  broken: C-H in C=CC(=O)CN(C)C 391.5, Cl-H in Cl 431.1
  formed: C-Cl in C=CC(=O)CN(C)CCl 343.5, H-H in [H][H] 435.4